Relaxed molecules: calculated positions (Å); atoms in the order of the SMILES, hydrogens last

C#CC/C=C\C=N\OC(C)=O:

20
C#CC/C=C\C=N\OC(C)=O
C 1.885 -2.426 3.808
C 1.924 -1.482 3.062
C 1.976 -0.353 2.131
C 2.006 -0.826 0.705
C 1.130 -0.519 -0.262
C -0.031 0.332 -0.099
N -0.781 0.534 -1.118
O -1.843 1.377 -0.746
C -2.721 1.651 -1.769
C -2.448 1.036 -3.107
O -3.643 2.367 -1.508
H 1.847 -3.254 4.472
H 1.132 0.308 2.320
H 2.880 0.225 2.334
H 2.825 -1.490 0.458
H 1.271 -0.927 -1.252
H -0.279 0.792 0.853
H -2.414 -0.048 -3.028
H -3.240 1.347 -3.777
H -1.479 1.359 -3.480

N#C[C@](N)(Cl)COC(F)(F)F:

15
N#C[C@](N)(Cl)COC(F)(F)F
N 1.551 -2.281 -2.235
C 0.802 -1.784 -1.508
C -0.121 -1.119 -0.578
N -0.189 -1.837 0.640
Cl -1.720 -1.000 -1.465
C 0.381 0.297 -0.331
O -0.506 0.868 0.626
C -0.231 2.141 0.966
F -0.275 2.961 -0.085
F -1.130 2.529 1.846
F 0.982 2.267 1.508
H -0.510 -2.784 0.502
H -0.793 -1.362 1.296
H 1.389 0.240 0.077
H 0.369 0.867 -1.257